# Computed conformers (isolated molecules, atoms numbered as in the SMILES, hydrogens last, machine-learned potential, ±0.1 kcal/mol)

## C=C/C=C(\Cc1ccccc1)C(=O)O

conformer: shape | energy above the lowest (kcal/mol)
- 1: C1-C2-C3-C4 178°; C3-C4-C5-C6 -101°; C4-C5-C6-C7 -99°; C3-C4-C12-O13 -173°; C4-C12-O14-H26 -179° | 0.00
- 2: C1-C2-C3-C4 178°; C3-C4-C5-C6 -94°; C4-C5-C6-C7 -82°; C3-C4-C12-O13 -175°; C4-C12-O14-H26 -179° | 0.12
- 3: C1-C2-C3-C4 -179°; C3-C4-C5-C6 103°; C4-C5-C6-C7 -53°; C3-C4-C12-O13 -4°; C4-C12-O14-H26 179° | 0.58

## C=C/C=C(/Cc1ccccc1)C(=O)[SiH3]

- 1: C1-C2-C3-C4 179°; C3-C4-C5-C6 130°; C4-C5-C6-C7 -39°; C3-C4-C12-O13 -25° | 0.00
- 2: C1-C2-C3-C4 177°; C3-C4-C5-C6 114°; C4-C5-C6-C7 103°; C3-C4-C12-O13 149° | 0.57
- 3: C1-C2-C3-C4 176°; C3-C4-C5-C6 4°; C4-C5-C6-C7 88°; C3-C4-C12-O13 158° | 0.67
- 4: C1-C2-C3-C4 -41°; C3-C4-C5-C6 113°; C4-C5-C6-C7 96°; C3-C4-C12-O13 143° | 1.11

## C=C/C=C(/Cl)C(=O)C#N

- 1: C1-C2-C3-C4 -180°; C3-C4-C6-O7 0° | 0.00
- 2: C1-C2-C3-C4 180°; C3-C4-C6-O7 180° | 1.17
- 3: C1-C2-C3-C4 46°; C3-C4-C6-O7 -152° | 4.89
- 4: C1-C2-C3-C4 50°; C3-C4-C6-O7 40° | 6.56

## C=C/C=C(\Cl)C(=O)C#N

- 1: C1-C2-C3-C4 180°; C3-C4-C6-O7 -180° | 0.00
- 2: C1-C2-C3-C4 180°; C3-C4-C6-O7 -1° | 1.59
- 3: C1-C2-C3-C4 13°; C3-C4-C6-O7 -179° | 3.96
- 4: C1-C2-C3-C4 16°; C3-C4-C6-O7 6° | 5.44